Calculated conformers (gas phase, atoms numbered as in the SMILES, hydrogens last, from a machine-learned potential, ±0.004 eV):

FC(F)/C=C\C=C/c1ccncc1:

conformer: shape | ΔE (eV)
1: F1-C2-C4-C5 123°; C4-C5-C6-C7 -171°; C6-C7-C8-C9 41° | 0.000
2: F1-C2-C4-C5 133°; C4-C5-C6-C7 -171°; C6-C7-C8-C9 42° | 0.002
3: F1-C2-C4-C5 124°; C4-C5-C6-C7 56°; C6-C7-C8-C9 41° | 0.108
4: F1-C2-C4-C5 -156°; C4-C5-C6-C7 -51°; C6-C7-C8-C9 133° | 0.163

FC(F)/C=C\C=C\c1ccncc1:

1: F1-C2-C4-C5 -123°; C4-C5-C6-C7 179°; C6-C7-C8-C9 170° | 0.000
2: F1-C2-C4-C5 146°; C4-C5-C6-C7 39°; C6-C7-C8-C9 -170° | 0.077
3: F1-C2-C4-C5 -36°; C4-C5-C6-C7 -38°; C6-C7-C8-C9 170° | 0.230
4: F1-C2-C4-C5 177°; C4-C5-C6-C7 50°; C6-C7-C8-C9 14° | 0.243

CC(C)c1ncc(B(O)O)s1:

1: C1-C2-C4-N5 59°; C6-C7-B8-O9 -178°; C7-B8-O9-H20 -180°; C7-B8-O10-H21 1° | 0.000
2: C1-C2-C4-N5 -105°; C6-C7-B8-O9 -180°; C7-B8-O9-H20 180°; C7-B8-O10-H21 -180° | 0.114
3: C1-C2-C4-N5 166°; C6-C7-B8-O9 -20°; C7-B8-O9-H20 -5°; C7-B8-O10-H21 -4° | 0.119

CC1CCN(F)CC1:

1: C1 on C2 equatorial; F6 on N5 equatorial | 0.000
2: C1 on C2 equatorial; F6 on N5 axial | 0.051
3: C1 on C2 axial; F6 on N5 axial | 0.125
4: differs in other angles | 0.302
5: differs in other angles | 0.309

N#C[C@@H](O)CCc1ccccc1:

1: C2-C3-O4-H14 68°; C2-C3-C5-C6 -50°; C3-C5-C6-C7 -58°; C5-C6-C7-C8 104° | 0.000
2: C2-C3-O4-H14 -62°; C2-C3-C5-C6 57°; C3-C5-C6-C7 57°; C5-C6-C7-C8 72° | 0.020
3: C2-C3-O4-H14 -61°; C2-C3-C5-C6 177°; C3-C5-C6-C7 -60°; C5-C6-C7-C8 -74° | 0.022
4: C2-C3-O4-H14 -58°; C2-C3-C5-C6 -61°; C3-C5-C6-C7 178°; C5-C6-C7-C8 85° | 0.058
5: C2-C3-O4-H14 56°; C2-C3-C5-C6 -62°; C3-C5-C6-C7 180°; C5-C6-C7-C8 84° | 0.077

N#CNC(=O)Nc1ccc(C#N)cc1:

1: C2-N3-C4-O5 -180°; N3-C4-N6-C7 -179°; C4-N6-C7-C8 0° | 0.000
2: C2-N3-C4-O5 1°; N3-C4-N6-C7 -180°; C4-N6-C7-C8 -1° | 0.210
3: C2-N3-C4-O5 149°; N3-C4-N6-C7 -24°; C4-N6-C7-C8 144° | 0.242
4: C2-N3-C4-O5 -2°; N3-C4-N6-C7 2°; C4-N6-C7-C8 50° | 0.258